Conformers of C=C[C@H]1CCC[C@@H](OS(=O)(=O)O)C1, calculated (gas phase, atoms numbered as in the SMILES, hydrogens last, machine-learned potential, ±0.1 kcal/mol)

conformer	shape	relative energy (kcal/mol)
1	C1-C2-C3-C4 119°; C6-C7-O8-S9 -99°; C7-O8-S9-O10 174°; O8-S9-O12-H25 -82°; C2 on C3 equatorial; O8 on C7 equatorial	0.00
2	C1-C2-C3-C4 119°; C6-C7-O8-S9 -137°; C7-O8-S9-O10 -38°; O8-S9-O12-H25 83°; C2 on C3 equatorial; O8 on C7 equatorial	0.14
3	C1-C2-C3-C4 -122°; C6-C7-O8-S9 -99°; C7-O8-S9-O10 174°; O8-S9-O12-H25 -82°; C2 on C3 equatorial; O8 on C7 equatorial	0.26
4	C1-C2-C3-C4 -1°; C6-C7-O8-S9 -141°; C7-O8-S9-O10 -39°; O8-S9-O12-H25 82°; C2 on C3 equatorial; O8 on C7 equatorial	0.37
5	C1-C2-C3-C4 121°; C6-C7-O8-S9 -161°; C7-O8-S9-O10 26°; O8-S9-O12-H25 -87°; C2 on C3 equatorial; O8 on C7 equatorial	0.40